Computed enthalpies of homolysis of C#CC1CCCN1C#N (isolated molecules, 298.15 K, from a machine-learned potential, ±0.02 eV)

bond	radicals formed	enthalpy of homolysis (eV)
C-C	[C]#C + N#CN1[CH]CCC1	5.026
C-N	C#CC1CCC[N]1 + [C]#N	4.693
C-H	[C]#CC1CCCN1C#N + hydrogen atom, [H]	5.781
C-H	C#C[C]1CCCN1C#N + hydrogen atom, [H]	3.524
C-H	C#CC1[CH]CCN1C#N + hydrogen atom, [H]	4.297
C-H	C#CC1C[CH]CN1C#N + hydrogen atom, [H]	4.272
C-H	C#CC1CC[CH]N1C#N + hydrogen atom, [H]	4.055